**Heats of reaction (computed, isolated molecules, 298.15 K, ±1.8 to 4 kJ/mol)**

reaction: type, heat of reaction (kJ/mol)
CC(O)(CCO)c1cc(C(=O)CO)cnc1N + ClCl ⇌ CC(O)(c1cc(C(=O)CO)cnc1N)C(Cl)CO + Cl: chlorination of a saturated carbon, -120
CC(O)(CCO)c1cc(C(=O)CO)cnc1N ⇌ CC(O)(CCO)c1cc(C(=O)C=O)cnc1N + [H][H]: loss of hydrogen from the alcohol, 96
CC(O)(CCO)c1cc(C(=O)CO)cnc1N + O[N+](=O)[O-] ⇌ CC(O)(CCO)c1cc(C(=O)CO)c([N+](=O)[O-])nc1N + O: nitration of the aromatic ring with nitric acid, -91
CC(O)(CCO)c1cc(C(=O)CO)cnc1N + O ⇌ CC(O)(CCO)c1cc(C(O)(O)CO)cnc1N: hydration of the carbonyl group, -12
CC(O)(CCO)c1cc(C(=O)CO)cnc1N + C#N ⇌ CC(O)(CCO)c1cc(C(O)(C#N)CO)cnc1N: addition of hydrogen cyanide to the carbonyl group, -16
CC(O)(CCO)c1cc(C(=O)CO)cnc1N + CN ⇌ CN=C(CO)c1cnc(N)c(C(C)(O)CCO)c1 + O: imine formation with methylamine, 17
CC(O)(CCO)c1cc(C(=O)CO)cnc1N + C ⇌ CC(=O)c1cnc(N)c(C(C)(O)CCO)c1 + CO: exchange of groups with methane, 28
CC(O)(CCO)c1cc(C(=O)CO)cnc1N ⇌ CC(=CCO)c1cc(C(=O)CO)cnc1N + O: loss of water, 54
CS(=O)(=O)c1ccc(S)nn1 + O[N+](=O)[O-] ⇌ CS(=O)(=O)c1cc([N+](=O)[O-])c(S)nn1 + O: nitration of the aromatic ring with nitric acid, -93
CS(=O)(=O)c1ccc(S)nn1 + ClCl ⇌ CS(=O)(=O)c1nnc(S)cc1Cl + Cl: chlorination of the aromatic ring, -103
CS(=O)(=O)c1ccc(S)nn1 + ClCl ⇌ O=S(=O)(CCl)c1ccc(S)nn1 + Cl: chlorination of a saturated carbon, -96
CS(=O)(=O)c1ccc(S)nn1 + ClCl ⇌ CS(=O)(=O)c1cc(Cl)c(S)nn1 + Cl: chlorination of the aromatic ring, -115
CS(=O)(=O)c1ccc(S)nn1 + O[N+](=O)[O-] ⇌ CS(=O)(=O)c1nnc(S)cc1[N+](=O)[O-] + O: nitration of the aromatic ring with nitric acid, -71
CCOCS + ClCl ⇌ CC(Cl)OCS + Cl: chlorination of a saturated carbon, -145
CCOCS + C ⇌ CC + COCS: exchange of groups with methane, 24
CCOCS + ClCl ⇌ CCOC(S)Cl + Cl: chlorination of a saturated carbon, -124
Cn1cnc(S)n1 + O[N+](=O)[O-] ⇌ Cn1nc(S)nc1[N+](=O)[O-] + O: nitration of the aromatic ring with nitric acid, -87
Cn1cnc(S)n1 + ClCl ⇌ Sc1ncn(CCl)n1 + Cl: chlorination of a saturated carbon, -108
N#Cc1cnsc1 + C ⇌ C#N + Cc1cnsc1: exchange of groups with methane, 29
N#Cc1cnsc1 + O[N+](=O)[O-] ⇌ N#Cc1cnsc1[N+](=O)[O-] + O: nitration of the aromatic ring with nitric acid, -75
N#Cc1cnsc1 + ClCl ⇌ N#Cc1csnc1Cl + Cl: chlorination of the aromatic ring, -113
N#Cc1cnsc1 + O ⇌ NC(=O)c1cnsc1: addition of water to the C≡N bond, -79
N#Cc1cnsc1 + ClCl ⇌ N#Cc1cnsc1Cl + Cl: chlorination of the aromatic ring, -100
N#Cc1cnsc1 + O[N+](=O)[O-] ⇌ N#Cc1csnc1[N+](=O)[O-] + O: nitration of the aromatic ring with nitric acid, -84
C=CC=CC(CC#N)OC=C + O ⇌ C=CC=CC(CC(N)=O)OC=C: addition of water to the C≡N bond, -74
C=CC=CC(CC#N)OC=C + Br ⇌ C=COC(C=CCCBr)CC#N: addition of hydrogen bromide to the C=C bond, -56
C=CC=CC(CC#N)OC=C + C ⇌ C=CC + C=COC(C=C)CC#N: exchange of groups with methane, 36
C=CC=CC(CC#N)OC=C + C=CC=C ⇌ C=COC(C=CC1CC=CCC1)CC#N: Diels-Alder reaction with 1,3-butadiene, -152
C=CC=CC(CC#N)OC=C + ClCl ⇌ C=CC=CC(Cl)(CC#N)OC=C + Cl: chlorination of a saturated carbon, -125
C=CC=CC(CC#N)OC=C + BrBr ⇌ C=COC(C=CC(Br)CBr)CC#N: addition of bromine to the C=C bond, -105
C=CC=CC(CC#N)OC=C + Br ⇌ C=COC(C=CC(C)Br)CC#N: addition of hydrogen bromide to the C=C bond, -63
C=CC=CC(CC#N)OC=C + ClCl ⇌ C=CC=CC(OC=C)C(Cl)C#N + Cl: chlorination of a saturated carbon, -96